**Calculated conformers (gas phase, atoms numbered as in the SMILES, hydrogens last, machine-learned potential, ±0.1 kcal/mol)**

**O=C1C=CC(=O)C(C2CC2)=C1**

conformer	shape	ΔE (kcal/mol)
1	C5-C7-C8-C9 145°	0.00
2	C5-C7-C8-C9 37°	0.40

**O=C1C=CC(=O)C(C2CCC2)=C1**

conformer	shape	ΔE (kcal/mol)
1	C5-C7-C8-C9 174°	0.00
2	C5-C7-C8-C9 -177°	1.08
3	C5-C7-C8-C9 54°	1.12

**O=C1C=CC(=O)C(CC(=O)O)=C1**

conformer	shape	ΔE (kcal/mol)
1	C5-C7-C8-C9 -68°; C7-C8-C9-O10 -17°; C8-C9-O11-H17 179°	0.00
2	C5-C7-C8-C9 62°; C7-C8-C9-O10 -157°; C8-C9-O11-H17 179°	0.93
3	C5-C7-C8-C9 137°; C7-C8-C9-O10 -3°; C8-C9-O11-H17 179°	1.46
4	C5-C7-C8-C9 -77°; C7-C8-C9-O10 -110°; C8-C9-O11-H17 -4°; hydrogen bond O11-H···O6 1.86 Å	1.72

**O=C1C=CC(=O)C(CF)=C1**

conformer	shape	ΔE (kcal/mol)
1	C5-C7-C8-F9 180°	0.00
2	C5-C7-C8-F9 -76°	2.14

**O=C1C=CC(=O)C(CO)=C1**

conformer	shape	ΔE (kcal/mol)
1	C5-C7-C8-O9 60°; C7-C8-O9-H15 -66°; hydrogen bond O9-H···O6 2.19 Å	0.00
2	C5-C7-C8-O9 180°; C7-C8-O9-H15 178°	0.68
3	C5-C7-C8-O9 -76°; C7-C8-O9-H15 -63°	3.12

**O=C1C=CC(=O)C(c2ccccc2)=C1**

conformer	shape	ΔE (kcal/mol)
1	C5-C7-C8-C9 -43°	0.00
2	C5-C7-C8-C9 0°	2.77